**Isomers of C5H7F3N2O2, computed (gas phase, 298.15 K, machine-learned potential, ±0.5 kcal/mol)**

{"isomer": "CC(=O)N[C@]1(OC(F)(F)F)CN1", "relative_enthalpy_kcal_per_mol": 21.9}
{"isomer": "O=[N+]([O-])[C@]1(C(F)(F)F)CCNC1", "relative_enthalpy_kcal_per_mol": 73.5}
{"isomer": "C=C(C)NC(=O)NOC(F)(F)F", "relative_enthalpy_kcal_per_mol": 36.6}
{"isomer": "O=[N+]([O-])[C@H]1CCN(C(F)(F)F)C1", "relative_enthalpy_kcal_per_mol": 67.7}
{"isomer": "N[C@H](C=O)C(=O)NCC(F)(F)F", "relative_enthalpy_kcal_per_mol": 0.0}
{"isomer": "N[C@H](C(=O)NCC=O)C(F)(F)F", "relative_enthalpy_kcal_per_mol": 4.1}
{"isomer": "O=[N+]([O-])[C@H]1CN[C@H](C(F)(F)F)C1", "relative_enthalpy_kcal_per_mol": 67.4}
{"isomer": "NC[C@H]1NC(=O)[C@@H]1OC(F)(F)F", "relative_enthalpy_kcal_per_mol": 18.5}